**Conformers, computed (isolated molecules, atoms numbered as in the SMILES, hydrogens last, from a machine-learned potential, ±0.4 kJ/mol)**

C#CCC(=O)C(=O)CC(=C)C:

| conformer | shape | energy above the lowest (kJ/mol) |
| --- | --- | --- |
| 1 | C2-C3-C4-O5 -117°; C3-C4-C6-O7 28°; C4-C6-C8-C9 79°; C6-C8-C9-C10 -102° | 0.0 |
| 2 | C2-C3-C4-O5 2°; C3-C4-C6-O7 -13°; C4-C6-C8-C9 -87°; C6-C8-C9-C10 98° | 1.1 |
| 3 | C2-C3-C4-O5 -1°; C3-C4-C6-O7 4°; C4-C6-C8-C9 -179°; C6-C8-C9-C10 -111° | 3.2 |
| 4 | C2-C3-C4-O5 113°; C3-C4-C6-O7 -22°; C4-C6-C8-C9 -178°; C6-C8-C9-C10 -112° | 3.8 |
| 5 | C2-C3-C4-O5 114°; C3-C4-C6-O7 -23°; C4-C6-C8-C9 -176°; C6-C8-C9-C10 -113° | 3.8 |

C=CS[C@H](C=C)c1ccncc1:

| conformer | shape | energy above the lowest (kJ/mol) |
| --- | --- | --- |
| 1 | C1-C2-S3-C4 -148°; C2-S3-C4-C5 -62°; S3-C4-C5-C6 114°; S3-C4-C7-C8 57° | 0.0 |
| 2 | C1-C2-S3-C4 144°; C2-S3-C4-C5 -171°; S3-C4-C5-C6 -125°; S3-C4-C7-C8 49° | 1.3 |
| 3 | C1-C2-S3-C4 -146°; C2-S3-C4-C5 -169°; S3-C4-C5-C6 -124°; S3-C4-C7-C8 -135° | 1.6 |
| 4 | C1-C2-S3-C4 147°; C2-S3-C4-C5 175°; S3-C4-C5-C6 113°; S3-C4-C7-C8 -129° | 1.7 |
| 5 | C1-C2-S3-C4 152°; C2-S3-C4-C5 51°; S3-C4-C5-C6 -125°; S3-C4-C7-C8 49° | 3.3 |

CCCOC(=O)Cc1ccc([N+](=O)[O-])cc1:

| conformer | shape | energy above the lowest (kJ/mol) |
| --- | --- | --- |
| 1 | C1-C2-C3-O4 -58°; C2-C3-O4-C5 -80°; C3-O4-C5-O6 -5°; O4-C5-C7-C8 -81°; C5-C7-C8-C9 -79° | 0.0 |
| 2 | C1-C2-C3-O4 -63°; C2-C3-O4-C5 168°; C3-O4-C5-O6 3°; O4-C5-C7-C8 73°; C5-C7-C8-C9 -99° | 1.4 |
| 3 | C1-C2-C3-O4 63°; C2-C3-O4-C5 -175°; C3-O4-C5-O6 -3°; O4-C5-C7-C8 -81°; C5-C7-C8-C9 -82° | 1.4 |
| 4 | C1-C2-C3-O4 -178°; C2-C3-O4-C5 -82°; C3-O4-C5-O6 -4°; O4-C5-C7-C8 -88°; C5-C7-C8-C9 -76° | 1.7 |
| 5 | C1-C2-C3-O4 -64°; C2-C3-O4-C5 -176°; C3-O4-C5-O6 -2°; O4-C5-C7-C8 -76°; C5-C7-C8-C9 -82° | 2.5 |

CCc1ccc(SC)s1:

| conformer | shape | energy above the lowest (kJ/mol) |
| --- | --- | --- |
| 1 | C1-C2-C3-C4 -115°; C5-C6-S7-C8 -101° | 0.0 |
| 2 | C1-C2-C3-C4 -113°; C5-C6-S7-C8 102° | 0.0 |
| 3 | C1-C2-C3-C4 -103°; C5-C6-S7-C8 -93° | 0.3 |

CC(=O)N[C@H]1CCC(=O)[C@H](C2CC2)C1:

| conformer | shape | energy above the lowest (kJ/mol) |
| --- | --- | --- |
| 1 | C1-C2-N4-C5 -180°; C2-N4-C5-C6 81°; C8-C10-C11-C12 78° | 0.0 |
| 2 | C1-C2-N4-C5 177°; C2-N4-C5-C6 -69°; C8-C10-C11-C12 89° | 13.4 |
| 3 | C1-C2-N4-C5 179°; C2-N4-C5-C6 76°; C8-C10-C11-C12 88° | 14.4 |
| 4 | C1-C2-N4-C5 179°; C2-N4-C5-C6 166°; C8-C10-C11-C12 79° | 15.1 |

CC(=O)N[C@H]1CCC(=O)[C@@H](C2CC2)C1:

| conformer | shape | energy above the lowest (kJ/mol) |
| --- | --- | --- |
| 1 | C1-C2-N4-C5 -176°; C2-N4-C5-C6 77°; C8-C10-C11-C12 -87° | 0.0 |
| 2 | C1-C2-N4-C5 179°; C2-N4-C5-C6 155°; C8-C10-C11-C12 -88° | 0.2 |
| 3 | C1-C2-N4-C5 177°; C2-N4-C5-C6 161°; C8-C10-C11-C12 101° | 5.9 |
| 4 | C1-C2-N4-C5 -179°; C2-N4-C5-C6 82°; C8-C10-C11-C12 171° | 7.2 |
| 5 | C1-C2-N4-C5 -180°; C2-N4-C5-C6 82°; C8-C10-C11-C12 -33° | 8.1 |